Calculated geometry (gas phase, Å, at the energy minimum)

45
C13H26FN2OPS
H 0.775 1.686 0.866
H -1.474 -1.004 2.288
C 2.459 -2.517 2.084
H -4.122 2.389 -1.918
H -3.070 2.010 -4.170
H -3.614 1.750 -0.349
H -3.089 -0.506 1.761
S 0.445 -2.471 0.320
H 0.694 -0.382 2.357
H 0.633 -1.707 -2.581
C -1.630 1.564 1.433
H -2.652 1.730 1.776
H -0.988 1.504 2.322
C 0.914 0.682 0.473
H -1.592 2.777 -3.566
H 1.730 -2.672 2.884
H 0.062 0.299 -3.495
H -2.669 3.036 -1.141
O 4.748 -1.709 1.729
H -1.516 1.267 -4.502
C -0.395 0.217 -0.195
H 4.957 -2.521 1.263
N -1.602 0.355 0.628
C 1.438 -0.240 1.568
F -0.241 2.362 -1.349
C 1.867 -1.594 1.024
H 2.647 -3.498 1.637
H -2.174 -1.666 0.809
C -0.206 -1.195 -0.782
C -2.090 -0.768 1.411
H 2.306 0.244 2.022
H 4.118 -2.722 3.428
H 2.593 -1.442 0.225
C 3.750 -1.997 2.696
H 1.337 0.973 -2.483
H 1.685 0.764 -0.294
N 0.699 -0.963 -1.904
C -2.080 1.821 -3.755
H -1.328 2.426 0.844
C -0.579 1.010 -1.521
C -3.261 2.135 -1.300
C 0.433 0.361 -2.473
H 3.580 -1.061 3.224
P -2.314 0.849 -2.204
H -1.185 -1.579 -1.090

Structure: CN(C)[C@@]12CC[C@@H](CCO)S[C@@H]1NC[C@@]2(F)P(C)C

45
C13H26FN2OPS
C 0.811 1.525 2.234
H -3.053 -2.274 -2.476
C -0.941 0.152 0.455
H -0.515 2.074 -3.663
C 0.116 1.745 -2.839
H 0.963 2.605 2.164
H -1.976 0.192 0.113
H 0.732 -3.147 -3.142
H 1.063 2.322 -0.260
C 0.328 -1.800 -0.100
H 0.732 1.866 4.354
H -0.422 -0.263 4.114
H 2.715 1.279 1.339
H 0.770 2.579 -2.553
H -2.000 2.909 -2.104
H -0.851 3.231 -0.797
F 1.574 -0.920 -1.912
N -0.611 -1.219 0.856
H 1.771 -0.185 1.327
H -2.962 -0.689 -1.707
H 0.973 -0.343 5.207
C -0.016 0.533 -0.729
P -0.856 -1.355 -2.724
O 1.233 -1.268 3.368
H 0.043 -2.821 -0.352
S -0.964 1.304 1.851
N -0.746 1.310 -1.744
H -2.309 -2.121 -0.871
H 1.354 -1.830 0.278
C 0.300 -0.878 -1.312
C 1.260 1.246 -0.237
H 2.067 1.057 -0.942
C -0.334 -3.111 -2.923
H 0.731 0.924 -3.193
H -0.866 -3.513 -3.785
C 0.668 -0.223 4.165
C 1.708 0.888 1.177
H -0.549 -3.745 -2.062
H 2.241 1.173 3.784
C 1.154 1.122 3.674
H -0.213 -1.230 1.784
H -2.237 2.171 -0.522
H 1.044 -2.104 3.797
C -1.489 2.461 -1.253
C -2.440 -1.635 -1.839

Structure: CN(C)[C@@]12CC[C@H](CCO)S[C@@H]1NC[C@@]2(F)P(C)C

36
C11H21N3O
H -0.716 0.618 2.226
H -1.111 -4.181 0.501
N -0.875 -3.254 0.177
C 0.115 1.302 -1.261
H -2.376 2.965 -0.106
H 3.171 2.283 -1.757
H 1.015 2.681 -2.694
H 1.167 -3.359 0.776
H -2.196 -0.292 2.358
O -1.256 1.599 -1.073
H 0.724 1.339 0.791
C -1.010 -0.860 0.647
N 2.241 0.805 -0.575
H 0.131 0.585 -2.081
C 0.871 0.686 -0.082
H 0.352 -1.660 -1.614
C 0.984 2.519 -1.619
H 0.793 -3.955 -0.847
C 2.369 2.197 -1.027
C -1.536 0.198 1.639
H -0.733 -2.393 2.127
C 0.550 -3.180 -0.120
C -1.657 2.193 0.161
H 2.916 0.583 0.145
N -2.305 1.305 1.078
H -3.150 0.949 0.651
C 0.486 -0.729 0.328
H -1.568 -0.756 -0.286
C 0.890 -1.807 -0.675
H 1.955 -1.742 -0.892
H 0.559 3.413 -1.163
H 1.026 -0.940 1.265
H -2.336 -2.391 1.375
H -0.809 2.666 0.657
H 2.590 2.880 -0.199
C -1.271 -2.268 1.171

Structure: C1C[C@@H]2[C@@H](CN1)CNCO[C@H]1CCN[C@H]21

36
C11H21N3O
H 2.451 0.190 -1.578
H 0.521 -2.749 3.251
H -2.017 2.829 -1.621
H 0.265 -0.239 -2.174
H -2.606 0.043 -1.027
C 0.854 -2.299 1.294
C -1.133 1.287 -2.860
C -0.776 0.759 -0.503
H -2.074 0.154 1.778
H -0.429 1.653 0.013
H 1.855 -2.732 1.346
H -0.436 0.583 2.260
H -3.228 1.810 -2.403
C 1.981 -0.120 0.875
N -2.212 0.943 -0.767
O 1.049 1.643 -1.942
C 2.176 1.191 -1.219
H 2.930 -0.661 0.742
C 0.866 -1.054 0.404
C -0.946 -1.463 2.653
C -1.044 -0.204 1.809
C -2.242 1.811 -1.945
H -0.706 2.036 -3.524
N 1.981 1.169 0.205
H 1.108 -1.395 -0.606
H -1.516 0.467 -3.468
N 0.430 -1.947 2.643
H 2.965 1.889 -1.488
C -0.066 0.767 -1.889
C -0.554 -0.464 0.384
H -1.184 -1.266 -0.033
H -1.237 -1.259 3.683
H 2.565 1.837 0.679
H -1.645 -2.215 2.250
H 0.189 -3.048 0.835
H 1.865 0.057 1.943

Structure: C1C[C@@H]2[C@H](CN1)CNCO[C@@H]1CCN[C@@H]21

19
C5H11NO2
C -0.666 -2.768 -0.283
C 0.293 0.860 0.453
N 0.268 -0.558 0.090
H -2.066 0.976 -0.377
H 0.379 -3.058 -0.373
O -1.722 1.868 -0.542
O -1.980 -0.807 0.040
H 0.003 1.391 -1.602
C -0.324 1.758 -0.621
H -0.294 0.986 1.366
H -1.121 -3.314 0.541
C 1.742 1.242 0.702
C -0.858 -1.294 -0.037
H 1.147 -1.041 0.042
H 0.071 2.766 -0.495
H 2.207 0.576 1.429
H 1.801 2.257 1.087
H -1.196 -3.037 -1.193
H 2.314 1.197 -0.226

Structure: CC(=O)N[C@@H](C)CO

19
C7H9FO2
H -1.907 -0.634 -0.903
H 0.007 0.147 2.846
H 1.749 1.483 1.705
H -0.863 1.474 2.114
H -0.628 -1.386 1.070
H 1.897 -1.842 -2.669
C 0.559 -1.116 -1.590
F -1.891 1.294 -0.349
C 0.069 0.209 -1.053
C -1.266 0.044 -0.343
O 0.079 -2.193 -1.353
C 1.125 0.828 -0.170
O 1.635 -0.957 -2.386
C 0.961 0.998 1.142
C -1.110 -0.408 1.089
H 2.037 1.146 -0.655
H -2.095 -0.531 1.537
C -0.272 0.584 1.886
H -0.086 0.858 -1.918

Structure: O=C(O)[C@@H]1C=CCC[C@H]1F